Computed positions (Å), relaxed molecules. Atoms in no particular order

atom x y z
C1 -1.634 -0.190 -2.428
H2 -1.365 1.236 1.029
O3 -0.954 0.425 -1.337
H4 -0.117 -2.118 -1.794
H5 -0.950 -0.459 -3.229
C6 0.585 -1.518 -1.219
H7 0.074 0.610 4.451
F8 2.734 -0.574 -1.484
F9 1.399 -0.434 -3.165
H10 0.101 -0.531 3.104
H11 0.973 -2.116 -0.400
H12 -2.331 0.558 -2.791
C13 0.192 1.535 2.491
F14 2.262 -2.335 -2.630
H15 1.282 1.591 2.497
C16 1.753 -1.204 -2.124
C17 -0.045 -0.288 -0.619
C18 -0.275 0.436 3.433
C19 -0.274 1.308 1.065
N20 0.324 0.091 0.529
H21 -2.191 -1.065 -2.097
H22 0.004 2.155 0.432
H23 -0.183 2.503 2.830
H24 -1.365 0.384 3.456

Bonds of each atom but hydrogen, with their lengths:
C1: O3 1.425, H5 1.087, H12 1.085, H21 1.089
O3: C1 1.425, C17 1.360
C6: H4 1.088, H11 1.086, C16 1.511, C17 1.507
F8: C16 1.330
F9: C16 1.342
C13: H15 1.091, C18 1.521, C19 1.517, H23 1.092
F14: C16 1.340
C16: C6 1.511, F8 1.330, F9 1.342, F14 1.340
C17: O3 1.360, C6 1.507, N20 1.264
C18: H7 1.090, H10 1.088, C13 1.521, H24 1.091
C19: H2 1.094, C13 1.517, N20 1.458, H22 1.093
N20: C17 1.264, C19 1.458

Double bond: C17=N20

SMILES: CCC/N=C(/CC(F)(F)F)OC

Atoms in the order of the SMILES: C18, C13, C19, N20, C17, C6, C16, F9, F14, F8, O3, C1

atom x y z
H1 1.376 -3.310 -0.711
F2 0.843 2.583 3.056
C3 -0.813 -0.163 -1.199
H4 1.638 1.406 0.798
H5 -2.322 0.358 1.376
H6 1.081 -1.685 1.159
C7 0.140 -2.179 -2.036
H8 -1.127 -0.911 -3.200
C9 0.633 2.967 1.781
C10 0.604 -1.514 0.207
C11 -0.340 0.647 1.141
H12 0.392 2.211 -0.160
N13 -1.701 1.123 1.146
C14 0.625 1.804 0.821
O15 1.010 -4.121 -2.926
O16 0.051 -0.012 2.339
H17 -1.843 1.863 1.819
C18 -0.189 -0.383 0.029
C19 0.771 -2.425 -0.829
F20 -0.519 3.652 1.780
H21 -1.437 0.708 -1.326
C22 -0.651 -1.061 -2.244
H23 0.099 0.638 3.043
N24 0.317 -3.137 -3.136
O25 -0.241 -2.890 -4.196
F26 1.602 3.828 1.470

Bonds of each atom but hydrogen, with their lengths:
F2: C9 1.348
C3: C18 1.395, H21 1.079, C22 1.387
C7: C19 1.384, C22 1.385, N24 1.469
C9: F2 1.348, C14 1.508, F20 1.340, F26 1.333
C10: H6 1.078, C18 1.393, C19 1.390
C11: N13 1.442, C14 1.540, O16 1.422, C18 1.523
N13: H5 1.012, C11 1.442, H17 1.010
C14: H4 1.089, C9 1.508, C11 1.540, H12 1.087
O15: N24 1.222
O16: C11 1.422, H23 0.959
C18: C3 1.395, C10 1.393, C11 1.523
C19: H1 1.079, C7 1.384, C10 1.390
F20: C9 1.340
C22: C3 1.387, C7 1.385, H8 1.078
N24: C7 1.469, O15 1.222, O25 1.223
O25: N24 1.223
F26: C9 1.333

Double bond: O15=N24
Aromatic bonds: C3:C18, C3:C22, C7:C19, C7:C22, C10:C18, C10:C19

SMILES: N[C@](O)(CC(F)(F)F)c1ccc([N+](=O)[O-])cc1

Atoms in the order of the SMILES: N13, C11, O16, C14, C9, F20, F26, F2, C18, C10, C19, C7, N24, O15, O25, C22, C3

atom x y z
C1 -0.740 0.988 0.619
H2 -2.074 -0.626 1.057
H3 -0.783 -2.173 -0.174
C4 1.024 0.467 -0.801
H5 1.084 -1.561 -1.484
C6 0.621 -0.824 -0.846
H7 1.854 0.807 -1.397
H8 -1.302 1.742 1.146
N9 0.453 1.404 0.047
N10 -0.452 -1.229 -0.110
F11 1.476 1.301 1.355
C12 -1.161 -0.296 0.588

Bonds of each atom but hydrogen, with their lengths:
C1: H8 1.078, N9 1.387, C12 1.352
C4: C6 1.353, H7 1.077, N9 1.387
C6: C4 1.353, H5 1.079, N10 1.363
N9: C1 1.387, C4 1.387, F11 1.664
N10: H3 1.002, C6 1.363, C12 1.364
F11: N9 1.664
C12: C1 1.352, H2 1.078, N10 1.364

Double bonds: C1=C12, C4=C6

SMILES: FN1C=CNC=C1

Atoms in the order of the SMILES: F11, N9, C4, C6, N10, C12, C1